## Heats of reaction (computed, isolated molecules, 298.15 K, ±0.7 kcal/mol)

reaction: type; reaction enthalpy (kcal/mol)
OCCC=CC=COC(F)(F)F + 1,3-butadiene (C=CC=C) -> OCCC=CC1CC=CCC1OC(F)(F)F: Diels-Alder reaction with 1,3-butadiene; -37.2
OCCC=CC=COC(F)(F)F + chlorine (ClCl) -> OC(Cl)CC=CC=COC(F)(F)F + hydrogen chloride (Cl): chlorination of a saturated carbon; -33.6
OCCC=CC=COC(F)(F)F + bromine (BrBr) -> OCCC=CC(Br)C(Br)OC(F)(F)F: addition of bromine to the C=C bond; -20.5
OCCC=CC=COC(F)(F)F + methane (C) -> CCC=CC=COC(F)(F)F + methanol (CO): exchange of groups with methane; 6.1
OCCC=CC=COC(F)(F)F + methane (C) -> C=COC(F)(F)F + CC=CCCO: exchange of groups with methane; 7.6
OCCC=CC=COC(F)(F)F + hydrogen ([H][H]) -> OCCC=CCCOC(F)(F)F: hydrogenation of the C=C bond; -26.6
OCCC=CC=COC(F)(F)F + water (O) -> OCCC=CCC(O)OC(F)(F)F: addition of water to the C=C bond; -12.7
OCCC=CC=COC(F)(F)F + hydrogen bromide (Br) -> OCCC(Br)CC=COC(F)(F)F: addition of hydrogen bromide to the C=C bond; -13.6
SC=CC=Cc1ccco1 + methane (C) -> C=CC=CS + 2-methylfuran (Cc1ccco1): exchange of groups with methane; 8.5
SC=CC=Cc1ccco1 + 1,3-butadiene (C=CC=C) -> SC=CC1CC=CCC1c1ccco1: Diels-Alder reaction with 1,3-butadiene; -31.5
SC=CC=Cc1ccco1 + ethylene (C=C) -> SC1C=CC(c2ccco2)CC1: Diels-Alder reaction with ethylene; -34.9
SC=CC=Cc1ccco1 + bromine (BrBr) -> SC=CC(Br)C(Br)c1ccco1: addition of bromine to the C=C bond; -18.0
SC=CC=Cc1ccco1 + chlorine (ClCl) -> SC=CC=Cc1occc1Cl + hydrogen chloride (Cl): chlorination of the aromatic ring; -26.9
SC=CC=Cc1ccco1 + water (O) -> OC(S)CC=Cc1ccco1: addition of water to the C=C bond; -5.5
SC=CC=Cc1ccco1 + 1,3-butadiene (C=CC=C) -> SC1CC=CCC1C=Cc1ccco1: Diels-Alder reaction with 1,3-butadiene; -34.0
SC=CC=Cc1ccco1 + chlorine (ClCl) -> SC=CC=Cc1ccc(Cl)o1 + hydrogen chloride (Cl): chlorination of the aromatic ring; -26.7
C#CC=CC=N + hydrogen ([H][H]) -> C#CCCC=N: hydrogenation of the C=C bond; -23.7
C#CC=CC=N + water (O) -> C#CC(O)CC=N: addition of water to the C=C bond; -5.0
C#CC=CC=N + bromine (BrBr) -> C#CC(Br)C(Br)C=N: addition of bromine to the C=C bond; -18.2
C#CC=CC=N + methane (C) -> acetylene (C#C) + CC=CC=N: exchange of groups with methane; 7.4
C#CC=CC=N + hydrogen bromide (Br) -> C#CCC(Br)C=N: addition of hydrogen bromide to the C=C bond; -10.7
C#CC=CC=N + methane (C) -> propyne (C#CC) + C=CC=N: exchange of groups with methane; 5.6
C#CC=CC=N + hydrogen chloride (Cl) -> C#CC(Cl)CC=N: addition of hydrogen chloride to the C=C bond; -5.7
C#CC=CC=N + 1,3-butadiene (C=CC=C) -> C#CC1CC=CCC1C=N: Diels-Alder reaction with 1,3-butadiene; -34.6